**Calculated electron affinities of radicals (gas phase, 298.15 K, from a machine-learned potential, ±3 kJ/mol)**

radical	anion	electron affinity (kJ/mol)
C=CCC(C=C)[N]C=C	C=CCC(C=C)[N-]C=C	140
COC1=C[N]c2cc(-c3ccccc3)ccc21	COc1c[n-]c2cc(-c3ccccc3)ccc12	214
[CH2]C(=O)c1cccc(C=CCS(C)(=O)=O)c1	[CH2-]C(=O)c1cccc(C=CCS(C)(=O)=O)c1	230
CC(=O)c1cccc(C=C[CH]S(C)(=O)=O)c1	CC(=O)c1cccc(C=C[CH-]S(C)(=O)=O)c1	235
C=C([S])COC=CC#CC	C=C([S-])COC=CC#CC	243
[CH2]S(=O)(=O)CC=Cc1cccc(C(C)=O)c1	[CH2-]S(=O)(=O)CC=Cc1cccc(C(C)=O)c1	256